Computed deprotonation enthalpies of C=CC1CCC(C(C)=O)CC1 (isolated molecules, 298.15 K, machine-learned potential, ±0.02 eV)

ion formed	atom	deprotonation enthalpy (eV)
C=CC1CCC(C([CH2-])=O)CC1	C	15.827
C=CC1CC[C-](C(C)=O)CC1	C	15.882